Enthalpies of homolysis, computed (isolated molecules, 298.15 K, ±0.6 kcal/mol)

SCOc1cccc(S)c1:

bond: radicals formed, enthalpy of homolysis (kcal/mol)
C-S: sulfanyl radical ([SH]) + [CH2]Oc1cccc(S)c1, 72.2
C-O: [CH2]S + [O]c1cccc(S)c1, 60.2
C-O: [O]CS + Sc1c[c]ccc1, 100.3
C-S: SCOc1c[c]ccc1 + sulfanyl radical ([SH]), 87.6
S-H: [S]COc1cccc(S)c1 + hydrogen atom ([H]), 87.0
C-H: S[CH]Oc1cccc(S)c1 + hydrogen atom ([H]), 93.9
C-H: SCOc1[c]ccc(S)c1 + hydrogen atom ([H]), 112.5
C-H: SCOc1c[c]cc(S)c1 + hydrogen atom ([H]), 112.7
C-H: SCOc1cc[c]c(S)c1 + hydrogen atom ([H]), 114.4
S-H: [S]c1cccc(OCS)c1 + hydrogen atom ([H]), 80.2
C-H: SCOc1[c]c(S)ccc1 + hydrogen atom ([H]), 112.1

Sc1cccc(OCBr)c1:

C-S: sulfanyl radical ([SH]) + BrCOc1c[c]ccc1, 87.6
C-O: Sc1c[c]ccc1 + [O]CBr, 99.9
C-O: [O]c1cccc(S)c1 + [CH2]Br, 66.3
C-Br: [CH2]Oc1cccc(S)c1 + bromine atom ([Br]), 68.3
S-H: [S]c1cccc(OCBr)c1 + hydrogen atom ([H]), 80.6
C-H: Sc1[c]ccc(OCBr)c1 + hydrogen atom ([H]), 113.9
C-H: Sc1c[c]cc(OCBr)c1 + hydrogen atom ([H]), 112.7
C-H: Sc1cc[c]c(OCBr)c1 + hydrogen atom ([H]), 113.5
C-H: Sc1cccc(O[CH]Br)c1 + hydrogen atom ([H]), 97.3
C-H: Sc1[c]c(OCBr)ccc1 + hydrogen atom ([H]), 112.8

Sc1cccc(OCC2CC2)c1:

C-S: sulfanyl radical ([SH]) + [c]1cccc(OCC2CC2)c1, 87.6
C-O: Sc1c[c]ccc1 + [O]CC1CC1, 101.5
C-O: [O]c1cccc(S)c1 + [CH2]C1CC1, 64.9
C-C: [CH2]Oc1cccc(S)c1 + [CH]1CC1, 97.3
S-H: [S]c1cccc(OCC2CC2)c1 + hydrogen atom ([H]), 79.9
C-H: Sc1[c]ccc(OCC2CC2)c1 + hydrogen atom ([H]), 113.9
C-H: Sc1c[c]cc(OCC2CC2)c1 + hydrogen atom ([H]), 112.4
C-H: Sc1cc[c]c(OCC2CC2)c1 + hydrogen atom ([H]), 113.2
C-H: Sc1cccc(O[CH]C2CC2)c1 + hydrogen atom ([H]), 94.7
C-H: Sc1cccc(OC[C]2CC2)c1 + hydrogen atom ([H]), 107.9
C-H: Sc1cccc(OCC2[CH]C2)c1 + hydrogen atom ([H]), 109.2
C-H: Sc1[c]c(OCC2CC2)ccc1 + hydrogen atom ([H]), 112.8

Sc1cccc(OCCc2ccccc2)c1:

C-S: sulfanyl radical ([SH]) + [c]1cccc(OCCc2ccccc2)c1, 87.5
C-O: Sc1c[c]ccc1 + [O]CCc1ccccc1, 102.1
C-O: [O]c1cccc(S)c1 + [CH2]Cc1ccccc1, 68.4
C-C: [CH2]Oc1cccc(S)c1 + benzyl radical ([CH2]c1ccccc1), 76.6
C-C: [CH2]COc1cccc(S)c1 + phenyl radical ([c]1ccccc1), 103.9
S-H: [S]c1cccc(OCCc2ccccc2)c1 + hydrogen atom ([H]), 80.0
C-H: Sc1[c]ccc(OCCc2ccccc2)c1 + hydrogen atom ([H]), 113.9
C-H: Sc1c[c]cc(OCCc2ccccc2)c1 + hydrogen atom ([H]), 112.5
C-H: Sc1cc[c]c(OCCc2ccccc2)c1 + hydrogen atom ([H]), 113.3
C-H: Sc1cccc(O[CH]Cc2ccccc2)c1 + hydrogen atom ([H]), 96.7
C-H: Sc1cccc(OC[CH]c2ccccc2)c1 + hydrogen atom ([H]), 89.9
C-H: Sc1cccc(OCCc2[c]cccc2)c1 + hydrogen atom ([H]), 112.6
C-H: Sc1cccc(OCCc2c[c]ccc2)c1 + hydrogen atom ([H]), 112.6
C-H: Sc1cccc(OCCc2cc[c]cc2)c1 + hydrogen atom ([H]), 113.0
C-H: Sc1[c]c(OCCc2ccccc2)ccc1 + hydrogen atom ([H]), 112.9

Sc1cccc(OCCl)c1:

C-S: sulfanyl radical ([SH]) + ClCOc1c[c]ccc1, 87.6
C-O: Sc1c[c]ccc1 + [O]CCl, 99.8
C-O: [O]c1cccc(S)c1 + [CH2]Cl, 65.6
C-Cl: [CH2]Oc1cccc(S)c1 + chlorine atom ([Cl]), 82.5
S-H: [S]c1cccc(OCCl)c1 + hydrogen atom ([H]), 80.5
C-H: Sc1[c]ccc(OCCl)c1 + hydrogen atom ([H]), 113.9
C-H: Sc1c[c]cc(OCCl)c1 + hydrogen atom ([H]), 112.7
C-H: Sc1cc[c]c(OCCl)c1 + hydrogen atom ([H]), 113.6
C-H: Sc1cccc(O[CH]Cl)c1 + hydrogen atom ([H]), 96.8
C-H: Sc1[c]c(OCCl)ccc1 + hydrogen atom ([H]), 113.0

Sc1cccc(OCc2ccccc2)c1:

C-S: sulfanyl radical ([SH]) + [c]1cccc(OCc2ccccc2)c1, 87.7
C-O: Sc1c[c]ccc1 + [O]Cc1ccccc1, 102.0
C-O: [O]c1cccc(S)c1 + benzyl radical ([CH2]c1ccccc1), 54.6
C-C: [CH2]Oc1cccc(S)c1 + phenyl radical ([c]1ccccc1), 100.5
S-H: [S]c1cccc(OCc2ccccc2)c1 + hydrogen atom ([H]), 80.0
C-H: Sc1[c]ccc(OCc2ccccc2)c1 + hydrogen atom ([H]), 113.8
C-H: Sc1c[c]cc(OCc2ccccc2)c1 + hydrogen atom ([H]), 112.5
C-H: Sc1cc[c]c(OCc2ccccc2)c1 + hydrogen atom ([H]), 113.8
C-H: Sc1cccc(O[CH]c2ccccc2)c1 + hydrogen atom ([H]), 85.0
C-H: Sc1cccc(OCc2[c]cccc2)c1 + hydrogen atom ([H]), 112.5
C-H: Sc1cccc(OCc2c[c]ccc2)c1 + hydrogen atom ([H]), 112.7
C-H: Sc1cccc(OCc2cc[c]cc2)c1 + hydrogen atom ([H]), 113.0
C-H: Sc1[c]c(OCc2ccccc2)ccc1 + hydrogen atom ([H]), 112.3

c1cc(OCC2CC2)cc(C2CC2)c1:

C-O: [c]1cccc(C2CC2)c1 + [O]CC1CC1, 101.3
C-O: [O]c1cccc(C2CC2)c1 + [CH2]C1CC1, 64.2
C-C: [CH2]Oc1cccc(C2CC2)c1 + [CH]1CC1, 97.0
C-C: [c]1cccc(OCC2CC2)c1 + [CH]1CC1, 112.3
C-H: [c]1cc(OCC2CC2)cc(C2CC2)c1 + hydrogen atom ([H]), 112.3
C-H: [c]1ccc(C2CC2)cc1OCC1CC1 + hydrogen atom ([H]), 112.8
C-H: [CH](Oc1cccc(C2CC2)c1)C1CC1 + hydrogen atom ([H]), 95.1
C-H: c1cc(OC[C]2CC2)cc(C2CC2)c1 + hydrogen atom ([H]), 107.8
C-H: [CH]1CC1COc1cccc(C2CC2)c1 + hydrogen atom ([H]), 109.3
C-H: [c]1c(OCC2CC2)cccc1C1CC1 + hydrogen atom ([H]), 113.7
C-H: c1cc(OCC2CC2)cc([C]2CC2)c1 + hydrogen atom ([H]), 97.5
C-H: [CH]1CC1c1cccc(OCC2CC2)c1 + hydrogen atom ([H]), 108.2
C-H: [c]1ccc(OCC2CC2)cc1C1CC1 + hydrogen atom ([H]), 113.1

c1ccc(Cc2cccc(OCC3CC3)c2)cc1:

C-C: phenyl radical ([c]1ccccc1) + [CH2]c1cccc(OCC2CC2)c1, 91.4
C-C: benzyl radical ([CH2]c1ccccc1) + [c]1cccc(OCC2CC2)c1, 90.8
C-O: [c]1cccc(Cc2ccccc2)c1 + [O]CC1CC1, 101.8
C-O: [O]c1cccc(Cc2ccccc2)c1 + [CH2]C1CC1, 64.4
C-C: [CH2]Oc1cccc(Cc2ccccc2)c1 + [CH]1CC1, 97.2
C-H: [c]1ccc(Cc2cccc(OCC3CC3)c2)cc1 + hydrogen atom ([H]), 112.8
C-H: [c]1cccc(Cc2cccc(OCC3CC3)c2)c1 + hydrogen atom ([H]), 112.5
C-H: [c]1ccccc1Cc1cccc(OCC2CC2)c1 + hydrogen atom ([H]), 112.6
C-H: [CH](c1ccccc1)c1cccc(OCC2CC2)c1 + hydrogen atom ([H]), 83.8
C-H: [c]1ccc(OCC2CC2)cc1Cc1ccccc1 + hydrogen atom ([H]), 113.6
C-H: [c]1cc(Cc2ccccc2)cc(OCC2CC2)c1 + hydrogen atom ([H]), 112.4
C-H: [c]1ccc(Cc2ccccc2)cc1OCC1CC1 + hydrogen atom ([H]), 113.1
C-H: [CH](Oc1cccc(Cc2ccccc2)c1)C1CC1 + hydrogen atom ([H]), 94.9
C-H: c1ccc(Cc2cccc(OC[C]3CC3)c2)cc1 + hydrogen atom ([H]), 107.8
C-H: [CH]1CC1COc1cccc(Cc2ccccc2)c1 + hydrogen atom ([H]), 109.4
C-H: [c]1c(Cc2ccccc2)cccc1OCC1CC1 + hydrogen atom ([H]), 111.9